Calculated conformers (isolated molecules, atoms numbered as in the SMILES, hydrogens last, ±0.4 kJ/mol)

**COC(=O)c1n[nH]c(F)c1N(N)C(=O)Oc1ncncc1F**

conformer: shape, relative energy (kJ/mol)
1: C1-O2-C3-O4 0°; O2-C3-C5-N6 5°; C8-C10-N11-N12 106°; C10-N11-N12-H27 -149°; C10-N11-C13-O14 -165°, 0.0
2: C1-O2-C3-O4 0°; O2-C3-C5-N6 13°; C8-C10-N11-N12 100°; C10-N11-N12-H27 95°; C10-N11-C13-O14 -160°, 1.4
3: C1-O2-C3-O4 5°; O2-C3-C5-N6 -171°; C8-C10-N11-N12 85°; C10-N11-N12-H27 -143°; C10-N11-C13-O14 -159°, 2.0
4: C1-O2-C3-O4 0°; O2-C3-C5-N6 6°; C8-C10-N11-N12 108°; C10-N11-N12-H27 -147°; C10-N11-C13-O14 18°, 3.6
5: C1-O2-C3-O4 0°; O2-C3-C5-N6 -10°; C8-C10-N11-N12 -123°; C10-N11-N12-H27 -59°; C10-N11-C13-O14 -2°; hydrogen bond N12-H···O4 2.05 Å, 7.1

**COC(=O)c1n[nH]c(OC(F)(F)F)n1**

1: C1-O2-C3-O4 0°; O2-C3-C5-N6 0°; N7-C8-O9-C10 -179°; C8-O9-C10-F11 61°, 0.0
2: C1-O2-C3-O4 0°; O2-C3-C5-N6 -179°; N7-C8-O9-C10 180°; C8-O9-C10-F11 -180°, 0.1
3: C1-O2-C3-O4 0°; O2-C3-C5-N6 0°; N7-C8-O9-C10 -1°; C8-O9-C10-F11 60°, 8.9
4: C1-O2-C3-O4 0°; O2-C3-C5-N6 -179°; N7-C8-O9-C10 -1°; C8-O9-C10-F11 60°, 9.0

**COC(=O)c1n[nH]c(O[C@@H](NB(O)O)S(N)(=O)=O)n1**

1: C1-O2-C3-O4 0°; O2-C3-C5-N6 180°; N7-C8-O9-C10 178°; C8-O9-C10-N11 149°; O9-C10-N11-B12 -106°, 0.0
2: C1-O2-C3-O4 0°; O2-C3-C5-N6 171°; N7-C8-O9-C10 173°; C8-O9-C10-N11 -62°; O9-C10-N11-B12 -100°; hydrogen bond N16-H···N19 2.28 Å, 0.5
3: C1-O2-C3-O4 0°; O2-C3-C5-N6 -176°; N7-C8-O9-C10 167°; C8-O9-C10-N11 146°; O9-C10-N11-B12 -118°, 9.0
4: C1-O2-C3-O4 0°; O2-C3-C5-N6 -3°; N7-C8-O9-C10 177°; C8-O9-C10-N11 66°; O9-C10-N11-B12 -99°, 11.8
5: C1-O2-C3-O4 0°; O2-C3-C5-N6 1°; N7-C8-O9-C10 -8°; C8-O9-C10-N11 84°; O9-C10-N11-B12 -117°; hydrogen bond N7-H···O14 1.97 Å, 12.0

**COC(=O)c1n[nH]c([Si](C)(C)CC(=O)O)n1**

1: C1-O2-C3-O4 0°; O2-C3-C5-N6 -5°; N7-C8-Si9-C10 92°; C8-Si9-C12-C13 68°; Si9-C12-C13-O14 -74°; hydrogen bond N7-H···O14 1.99 Å, 0.0
2: C1-O2-C3-O4 0°; O2-C3-C5-N6 -176°; N7-C8-Si9-C10 92°; C8-Si9-C12-C13 69°; Si9-C12-C13-O14 -74°; hydrogen bond N7-H···O14 1.99 Å, 1.0
3: C1-O2-C3-O4 0°; O2-C3-C5-N6 0°; N7-C8-Si9-C10 -138°; C8-Si9-C12-C13 75°; Si9-C12-C13-O14 93°, 9.6
4: C1-O2-C3-O4 0°; O2-C3-C5-N6 -179°; N7-C8-Si9-C10 -138°; C8-Si9-C12-C13 75°; Si9-C12-C13-O14 93°, 10.2

**COC(=O)c1n[nH]c2c1CCC2**

1: C1-O2-C3-O4 0°; O2-C3-C5-N6 0°, 0.0
2: C1-O2-C3-O4 0°; O2-C3-C5-N6 -180°, 3.1
3: C1-O2-C3-O4 0°; O2-C3-C5-N6 179°, 7.8
4: C1-O2-C3-O4 -171°; O2-C3-C5-N6 19°, 29.2

**COC(=O)c1n[nH]cc1S(=O)(=O)c1cccc(C(=O)O)c1**

1: C1-O2-C3-O4 -1°; O2-C3-C5-N6 -14°; C8-C9-S10-O11 0°; C9-S10-C13-C14 -109°; C16-C17-C18-O19 179°, 0.0
2: C1-O2-C3-O4 -1°; O2-C3-C5-N6 -15°; C8-C9-S10-O11 -1°; C9-S10-C13-C14 75°; C16-C17-C18-O19 -4°, 1.3
3: C1-O2-C3-O4 -3°; O2-C3-C5-N6 158°; C8-C9-S10-O11 2°; C9-S10-C13-C14 74°; C16-C17-C18-O19 -172°, 1.9
4: C1-O2-C3-O4 0°; O2-C3-C5-N6 14°; C8-C9-S10-O11 -128°; C9-S10-C13-C14 -75°; C16-C17-C18-O19 -177°, 3.9
5: C1-O2-C3-O4 -2°; O2-C3-C5-N6 158°; C8-C9-S10-O11 130°; C9-S10-C13-C14 -124°; C16-C17-C18-O19 178°, 5.1